Calculated vibrations (isolated molecules, harmonic):

**CC(=O)Oc1cccc(N(C)C)n1, C9H12N2O2**

Frequencies (harmonic, cm-1): 31, 57, 61, 93, 99, 115, 126, 168, 231, 256, 284, 324, 389, 428, 463, 523, 554, 563, 599, 637, 692, 736, 752, 802, 854, 898, 943, 993, 996, 1020, 1048, 1070, 1088, 1102, 1134, 1163, 1181, 1216, 1242, 1266, 1294, 1329, 1407, 1410, 1446, 1468, 1474, 1481, 1487, 1490, 1502, 1514, 1523, 1553, 1616, 1660, 1826, 2995, 3013, 3067, 3089, 3110, 3140, 3143, 3166, 3183, 3194, 3233, 3237
Zero-point energy: 127.6 kcal/mol
Entropy at 298.15 K (vibrations below 60 cm^-1 counted as 60): 484.6 J/(mol K)
Rotational constants (GHz): 1.444, 0.517, 0.414

**C[C@@H]1CCc2c1c(S(N)(=O)=O)cc1ccnc([N+](=O)[O-])c21, C13H13N3O4S**

Frequencies (harmonic, cm-1): 34, 46, 69, 82, 100, 130, 155, 160, 168, 194, 205, 221, 236, 243, 275, 321, 329, 344, 360, 385, 419, 441, 470, 491, 502, 546, 560, 569, 604, 632, 647, 662, 685, 738, 744, 764, 803, 819, 842, 845, 874, 897, 918, 928, 961, 975, 986, 993, 1007, 1050, 1089, 1093, 1103, 1120, 1135, 1190, 1193, 1210, 1218, 1239, 1274, 1302, 1334, 1337, 1347, 1361, 1372, 1399, 1405, 1417, 1422, 1436, 1472, 1486, 1497, 1506, 1517, 1524, 1591, 1600, 1604, 1622, 1663, 3038, 3054, 3056, 3085, 3108, 3111, 3119, 3152, 3196, 3210, 3215, 3532, 3647
Zero-point energy: 161.6 kcal/mol
Entropy at 298.15 K (vibrations below 60 cm^-1 counted as 60): 570.1 J/(mol K)
Rotational constants (GHz): 0.516, 0.218, 0.167

**O=[N+]([O-])[C@@H]1CNC[C@]2(C(F)F)CCC[C@@H]12, C9H14F2N2O2**

Frequencies (harmonic, cm-1): 28, 56, 83, 125, 141, 159, 212, 244, 252, 294, 319, 328, 369, 417, 458, 480, 513, 547, 618, 621, 655, 731, 754, 773, 815, 841, 874, 913, 930, 950, 957, 981, 1017, 1050, 1072, 1091, 1098, 1124, 1144, 1150, 1164, 1172, 1194, 1228, 1243, 1246, 1284, 1295, 1299, 1316, 1327, 1336, 1351, 1354, 1370, 1399, 1404, 1421, 1428, 1438, 1484, 1494, 1505, 1510, 1518, 1525, 1610, 2964, 2985, 3013, 3054, 3073, 3081, 3098, 3110, 3112, 3122, 3129, 3137, 3144, 3563
Zero-point energy: 151.1 kcal/mol
Entropy at 298.15 K (vibrations below 60 cm^-1 counted as 60): 474.4 J/(mol K)
Rotational constants (GHz): 0.938, 0.489, 0.419

**CC(=O)c1cnc([C@@](C)(CN)c2nnn[nH]2)nc1, C10H13N7O**

Frequencies (harmonic, cm-1): 21, 44, 54, 66, 82, 143, 168, 172, 184, 210, 238, 241, 268, 287, 301, 339, 353, 376, 399, 414, 465, 484, 562, 590, 610, 620, 655, 688, 741, 765, 784, 826, 836, 913, 938, 970, 970, 1000, 1008, 1012, 1050, 1052, 1055, 1077, 1082, 1090, 1099, 1120, 1152, 1203, 1214, 1223, 1256, 1287, 1310, 1331, 1336, 1380, 1394, 1404, 1414, 1426, 1450, 1470, 1477, 1487, 1492, 1501, 1505, 1582, 1594, 1634, 1653, 1754, 3045, 3046, 3049, 3099, 3116, 3131, 3149, 3170, 3180, 3195, 3504, 3588, 3590
Zero-point energy: 153.3 kcal/mol
Entropy at 298.15 K (vibrations below 60 cm^-1 counted as 60): 541.4 J/(mol K)
Rotational constants (GHz): 0.834, 0.247, 0.221